## Computed conformers (isolated molecules, atoms numbered as in the SMILES, hydrogens last, machine-learned potential, ±0.1 kcal/mol)

### CSCSCN

conformer: shape | relative energy (kcal/mol)
- 1: C1-S2-C3-S4 62°; S2-C3-S4-C5 65°; C3-S4-C5-N6 -84°; S4-C5-N6-H14 59° | 0.00
- 2: C1-S2-C3-S4 -66°; S2-C3-S4-C5 -68°; C3-S4-C5-N6 -63°; S4-C5-N6-H14 -69° | 0.48
- 3: C1-S2-C3-S4 -175°; S2-C3-S4-C5 74°; C3-S4-C5-N6 -81°; S4-C5-N6-H14 -58° | 1.55
- 4: C1-S2-C3-S4 60°; S2-C3-S4-C5 62°; C3-S4-C5-N6 -88°; S4-C5-N6-H14 -168° | 2.26
- 5: C1-S2-C3-S4 -166°; S2-C3-S4-C5 73°; C3-S4-C5-N6 61°; S4-C5-N6-H14 -171° | 2.41

15
CSCSCN conformer 1, 0.00 kcal/mol
C -1.0213 -1.7935 1.0106
S -0.9475 -1.2471 -0.7007
C -1.3466 0.5008 -0.4689
S -0.2091 1.4894 0.5223
C 1.2814 1.4384 -0.5421
N 2.1554 0.3006 -0.4279
H -2.0333 -1.7054 1.3997
H -0.3361 -1.2082 1.6200
H -0.7214 -2.8381 1.0240
H -1.4190 0.9222 -1.4707
H -2.3210 0.5911 0.0099
H 0.9359 1.5303 -1.5708
H 1.8274 2.3449 -0.2899
H 1.6421 -0.5478 -0.6298
H 2.5131 0.2222 0.5142

15
CSCSCN conformer 2, 0.48 kcal/mol
C -2.2302 -1.1682 0.9901
S -0.8970 -1.5724 -0.1476
C 0.4732 -0.8020 0.7296
S 0.4202 1.0000 0.8434
C 0.6801 1.3818 -0.8989
N 1.9759 0.9088 -1.3535
H -2.3003 -0.0903 1.1178
H -2.0718 -1.6496 1.9532
H -3.1515 -1.5418 0.5508
H 0.5222 -1.1757 1.7511
H 1.3791 -1.0856 0.1985
H -0.0978 0.8826 -1.4754
H 0.5270 2.4619 -0.9694
H 2.7180 1.4505 -0.9318
H 2.0529 1.0000 -2.3577

15
CSCSCN conformer 3, 1.55 kcal/mol
C -0.4207 -2.4828 -0.9622
S -0.4582 -1.3009 0.3972
C -1.0340 0.1476 -0.5245
S -1.0817 1.6279 0.4900
C 0.7085 2.0022 0.6101
N 1.4934 1.2848 1.5783
H 0.2553 -2.1492 -1.7469
H -0.0561 -3.4238 -0.5580
H -1.4177 -2.6351 -1.3705
H -0.3871 0.3146 -1.3870
H -2.0515 -0.0229 -0.8742
H 1.1279 1.8512 -0.3837
H 0.7412 3.0674 0.8300
H 1.1248 1.4279 2.5087
H 1.4559 0.2910 1.3927

15
CSCSCN conformer 4, 2.26 kcal/mol
C -2.1866 -0.6169 0.1021
S -0.9264 -0.4461 1.3739
C 0.4090 -1.3875 0.6027
S 1.0047 -0.8104 -0.9984
C 1.6235 0.8268 -0.5471
N 0.6045 1.8584 -0.6273
H -2.4889 -1.6571 -0.0007
H -1.8122 -0.2377 -0.8459
H -3.0407 -0.0251 0.4210
H 1.2231 -1.3907 1.3263
H 0.0888 -2.4167 0.4428
H 2.0976 0.7229 0.4345
H 2.4029 1.0477 -1.2737
H 1.0365 2.7714 -0.5605
H -0.0359 1.7611 0.1503

### CS(=O)(=O)c1ccc(C#N)c2scnc12

conformer: shape; relative energy (kcal/mol)
- 1: C1-S2-C5-C6 -125°; 0.00
- 2: C1-S2-C5-C6 0°; 5.55

### O=C(O)C[C@H]1CC[C@H](CCO)C1=O

conformer: shape | relative energy (kcal/mol)
- 1: O1-C2-O3-H14 -1°; O1-C2-C4-C5 -4°; C2-C4-C5-C6 -64°; C7-C8-C9-C10 168°; C8-C9-C10-O11 80°; hydrogen bond O11-H···O13 1.86 Å | 0.00
- 2: O1-C2-O3-H14 1°; O1-C2-C4-C5 10°; C2-C4-C5-C6 72°; C7-C8-C9-C10 168°; C8-C9-C10-O11 80°; hydrogen bond O11-H···O13 1.88 Å | 0.90
- 3: O1-C2-O3-H14 1°; O1-C2-C4-C5 7°; C2-C4-C5-C6 71°; C7-C8-C9-C10 -50°; C8-C9-C10-O11 -48° | 1.03
- 4: O1-C2-O3-H14 -1°; O1-C2-C4-C5 -8°; C2-C4-C5-C6 -63°; C7-C8-C9-C10 65°; C8-C9-C10-O11 57° | 1.87
- 5: O1-C2-O3-H14 1°; O1-C2-C4-C5 10°; C2-C4-C5-C6 72°; C7-C8-C9-C10 67°; C8-C9-C10-O11 58° | 2.21

### C=C(C)CC(C#N)(OC)OC

- 1: C1-C2-C4-C5 -126°; C2-C4-C5-C6 -75°; C4-C5-O8-C9 176°; C4-C5-O10-C11 61° | 0.00
- 2: C1-C2-C4-C5 -124°; C2-C4-C5-C6 165°; C4-C5-O8-C9 64°; C4-C5-O10-C11 180° | 0.52
- 3: C1-C2-C4-C5 -93°; C2-C4-C5-C6 62°; C4-C5-O8-C9 179°; C4-C5-O10-C11 -67° | 0.71
- 4: C1-C2-C4-C5 111°; C2-C4-C5-C6 -174°; C4-C5-O8-C9 66°; C4-C5-O10-C11 -177° | 1.51
- 5: C1-C2-C4-C5 -121°; C2-C4-C5-C6 -76°; C4-C5-O8-C9 63°; C4-C5-O10-C11 178° | 1.65